**Tautomers (calculated, gas phase, 298.15 K, ±0.4 to 0.9 kcal/mol)**

| tautomer A | tautomer B | ΔH (A to B) (kcal/mol) | ΔG (A to B) (kcal/mol) |
| --- | --- | --- | --- |
| C=C(O)Nc1c[nH]c2cc(OC)ccc12 | COc1ccc2c(NC(C)=O)c[nH]c2c1 | -25.5 | -25.9 |
| COc1ccc2c(N=C(C)O)c[nH]c2c1 | COc1ccc2c(NC(C)=O)c[nH]c2c1 | -11.4 | -12.0 |
| C=CCC#CC=[N+]([O-])O | C=CCC#CC[N+](=O)[O-] | -7.3 | -7.4 |
| CSC=C(O)OCCN | CSCC(=O)OCCN | -23.0 | -23.6 |
| CC(C)c1cccc2ccc(C(=N)O)cc12 | CC(C)c1cccc2ccc(C(N)=O)cc12 | -11.1 | -11.4 |
| CC(C)=c1cccc2ccc(=C(N)O)cc12 | CC(C)c1cccc2ccc(C(N)=O)cc12 | -51.6 | -50.7 |
| CC(C)=c1cccc2c1=CC(C(=N)O)C=C2 | CC(C)c1cccc2ccc(C(N)=O)cc12 | -54.6 | -54.0 |
| CC(C)=c1cccc2c1=CC(C(N)=O)C=C2 | CC(C)c1cccc2ccc(C(N)=O)cc12 | -43.1 | -41.7 |
| CS(=O)(=O)C1=CC=NC(=Cc2ccccc2)N1 | CS(=O)(=O)c1ccnc(Cc2ccccc2)n1 | -19.7 | -19.5 |
| CS(=O)(=O)C1=NC(=Cc2ccccc2)NC=C1 | CS(=O)(=O)c1ccnc(Cc2ccccc2)n1 | -17.7 | -17.4 |
| C=COC(O)=CC#CC | C=COC(=O)CC#CC | -17.7 | -17.6 |
| N#CC1CCCCC1=CO | N#CC1CCCCC1C=O | -7.7 | -7.4 |
| N=C(O)C=C(O)ON=CCc1ccccc1 | NC(=O)CC(=O)ON=CCc1ccccc1 | -26.4 | -27.3 |
| N=C(O)CC(=O)ON=CCc1ccccc1 | NC(=O)CC(=O)ON=CCc1ccccc1 | -13.2 | -13.2 |
| NC(O)=CC(=O)ON=CCc1ccccc1 | NC(=O)CC(=O)ON=CCc1ccccc1 | -6.7 | -7.7 |
| NC(=O)C=C(O)ON=CCc1ccccc1 | NC(=O)CC(=O)ON=CCc1ccccc1 | -7.6 | -8.3 |
| NCc1c2[nH]c(Cl)ccc-2ccc1=NC(=O)c1cccnc1 | NCc1c(NC(=O)c2cccnc2)ccc2ccc(Cl)nc12 | -26.0 | -25.9 |
| NCc1c(N=C(O)c2cccnc2)ccc2ccc(Cl)nc12 | NCc1c(NC(=O)c2cccnc2)ccc2ccc(Cl)nc12 | -7.8 | -8.4 |
| Cc1ccc(C=CO)cc1 | Cc1ccc(CC=O)cc1 | -5.4 | -6.1 |
| OC=C1CCN(S)C1 | O=CC1CCN(S)C1 | -7.5 | -7.7 |
| O=[N+]([O-])C1=C(O)OCC1c1ccc(F)cc1 | O=C1OCC(c2ccc(F)cc2)C1[N+](=O)[O-] | -8.9 | -9.6 |
| O=C1OCC(c2ccc(F)cc2)C1=[N+]([O-])O | O=C1OCC(c2ccc(F)cc2)C1[N+](=O)[O-] | -4.4 | -5.1 |